Calculated electron affinities of radicals (isolated molecules, 298.15 K, from a machine-learned potential, ±0.02 eV)

radical	anion	electron affinity (eV)
O=Cc1cccc(OC[S])c1	O=Cc1cccc(OC[S-])c1	2.767
CC(C)O[C](N(CCl)c1ncon1)S(=O)(=O)Nc1ccnnn1	CC(C)O[C-](N(CCl)c1ncon1)S(=O)(=O)Nc1ccnnn1	2.807
O=c1cc([S])[nH]c(=O)[nH]1	O=c1cc([S-])[nH]c(=O)[nH]1	3.533
O=C1C=C(S)[N]C(=O)N1	O=c1cc(S)[n-]c(=O)[nH]1	3.669
O=C1C=C(S)NC(=O)[N]1	O=c1cc(S)[nH]c(=O)[n-]1	4.016
CC(C)OC(N(CCl)c1ncon1)S(=O)(=O)[N]c1ccnnn1	CC(C)OC(N(CCl)c1ncon1)S(=O)(=O)[N-]c1ccnnn1	4.552